Distorted molecules, calculated positions (Å), displacements from the relaxed shape (Å), forces (kJ/mol/Å, ±0.9) and work on the way back, half of force times distance (kJ/mol). Atoms in the order of the SMILES, hydrogens last

# CC(C)C(=O)/C=C/[C@@H](O)C(F)(F)F

24
positions, displacements, forces, work
C 1.150 -1.173 -2.113 -0.011 0.015 0.000 66.8 -149.2 20.4 1.5
C 1.929 -0.995 -0.780 0.015 -0.004 0.013 -50.5 -18.8 -60.3 0.7
C 2.886 -2.126 -0.544 -0.001 0.000 -0.013 68.4 -6.6 75.2 0.5
C 0.946 -0.851 0.334 0.043 -0.003 0.009 -126.6 56.3 -19.4 2.9
O 0.728 -1.714 1.150 -0.002 -0.005 -0.013 16.3 -27.3 36.5 0.2
C 0.099 0.408 0.304 -0.003 -0.003 -0.018 56.7 -60.6 62.6 0.6
C -0.865 0.620 1.183 0.027 0.040 -0.010 -68.8 -128.5 69.5 3.8
C -1.737 1.798 1.271 -0.009 -0.016 0.006 99.4 115.2 -53.6 1.5
O -1.328 2.738 0.290 0.015 0.015 0.020 -38.6 -21.7 8.8 0.4
C -3.194 1.488 1.124 0.013 0.019 0.012 -42.8 -163.9 -2.4 1.8
F -3.427 0.873 -0.028 0.049 0.014 0.008 -22.7 1.1 -30.0 0.7
F -3.940 2.582 1.160 0.003 -0.010 0.006 -14.2 25.8 22.3 0.1
F -3.611 0.633 2.101 0.005 -0.049 -0.008 23.7 84.2 -38.6 1.8
H 1.864 -1.198 -2.942 -0.001 0.021 0.001 -9.8 1.5 14.1 0.0
H 0.603 -2.144 -2.124 -0.011 -0.013 -0.032 40.4 57.6 13.6 0.8
H 0.439 -0.416 -2.315 -0.009 -0.030 -0.014 -64.1 89.8 -3.5 1.0
H 2.456 -0.062 -0.840 0.001 -0.022 0.012 39.2 59.5 -10.4 0.7
H 3.614 -2.181 -1.350 0.005 0.015 -0.006 -3.0 -11.6 -3.7 0.1
H 2.354 -3.066 -0.445 0.001 0.005 0.012 -2.7 -12.8 -12.4 0.1
H 3.440 -1.982 0.408 0.015 -0.004 0.006 -30.1 -5.2 -55.6 0.4
H 0.329 1.183 -0.363 -0.014 -0.001 0.032 39.5 75.8 -100.1 1.9
H -1.120 -0.165 1.887 -0.005 0.044 -0.015 18.5 -9.6 4.8 0.3
H -1.633 2.262 2.234 0.004 0.012 -0.032 6.7 8.5 81.9 1.2
H -1.876 3.507 0.436 -0.018 -0.020 0.061 -1.5 40.9 -19.6 1.0

Sum of the work: 24.1 kJ/mol. Energy above the relaxed shape: 24.1 kJ/mol

# C[Si](C)(C)[C@@H]1C=C(C(N)=O)C1

26
positions, displacements, forces, work
C -1.111 2.658 0.736 -0.142 0.012 0.025 768.1 -26.8 2.0 54.7
Si -1.223 1.132 -0.320 -0.164 0.052 -0.015 363.8 -46.8 176.5 32.4
C -1.991 -0.159 0.704 -0.008 0.087 0.073 -506.5 -226.0 -1456.8 61.0
C -1.902 1.438 -1.906 0.007 0.022 0.026 -254.4 -195.1 -196.8 5.6
C 0.665 0.522 -0.595 -0.030 0.034 0.044 -237.4 19.7 167.2 -7.6
C 0.753 -0.832 -1.105 -0.088 0.078 0.094 -184.6 -46.0 -731.0 28.0
C 1.297 -1.438 -0.142 -0.165 -0.045 -0.031 230.9 127.7 581.4 30.9
C 1.824 -2.697 0.187 -0.107 0.054 -0.036 198.2 -763.9 -56.7 30.2
N 2.461 -2.926 1.399 -0.074 -0.072 -0.042 174.9 210.8 269.5 19.7
O 1.802 -3.805 -0.512 0.025 -0.101 0.007 -76.0 405.3 88.5 21.1
C 1.432 0.038 0.718 -0.043 0.099 0.106 493.2 -203.9 -1005.6 74.0
H -0.344 3.470 0.055 0.057 0.050 -0.141 -234.1 -200.8 215.6 26.9
H -1.975 3.055 0.985 -0.008 0.014 0.074 -395.3 229.0 93.2 -6.6
H -0.507 2.462 1.865 -0.019 0.000 0.192 -151.4 42.6 -331.3 30.4
H -1.544 -0.261 1.434 -0.044 0.227 -0.144 742.9 -191.7 1244.3 127.7
H -1.936 -1.295 0.040 0.111 -0.129 -0.009 -49.0 328.5 200.4 24.8
H -2.941 0.173 0.865 0.059 0.091 0.011 -281.5 19.7 53.3 7.1
H -1.975 0.445 -2.499 0.001 -0.066 0.039 -0.3 144.7 90.4 3.0
H -2.928 1.837 -1.802 -0.004 0.054 -0.028 26.4 -21.8 -21.2 0.3
H -1.373 2.099 -2.519 -0.001 -0.069 -0.006 92.5 107.1 -76.3 3.5
H 1.195 1.215 -1.158 -0.053 -0.039 0.035 92.8 144.3 -100.9 7.0
H 0.598 -1.321 -2.192 0.065 0.045 -0.063 -8.0 131.1 233.5 4.7
H 2.735 -2.065 2.026 -0.018 -0.027 0.047 -80.4 -230.8 -171.8 0.2
H 3.031 -3.829 1.646 0.079 -0.097 -0.044 -186.4 239.4 -138.4 15.9
H 2.506 0.369 0.609 0.047 -0.020 -0.137 -129.5 -27.9 104.2 9.9
H 0.916 0.012 1.483 -0.016 0.038 -0.076 -409.0 31.6 766.8 25.3

Sum of the work: 630.1 kJ/mol. Energy above the relaxed shape: 623.5 kJ/mol

# COCCNC(=O)[C@@H](N)[S@](C)=O

26
positions, displacements, forces, work
C -0.612 -2.321 -3.309 -0.006 -0.013 0.041 83.7 -64.8 -252.5 5.0
O 0.105 -2.102 -2.178 0.054 0.053 -0.063 -104.7 -51.3 384.9 16.3
C -0.799 -2.415 -0.977 0.000 0.032 0.053 244.9 -264.3 -221.4 10.1
C -0.001 -2.211 0.269 0.042 -0.050 0.022 -156.6 254.1 -91.4 10.6
N 0.247 -0.747 0.369 -0.022 0.008 -0.021 27.3 -42.1 49.7 1.0
C -0.598 0.085 1.010 -0.027 0.002 -0.003 -137.8 -121.1 43.3 -1.7
O -1.682 -0.313 1.529 -0.044 -0.063 0.018 225.6 128.8 -99.0 9.9
C -0.138 1.583 1.046 -0.013 0.032 -0.025 -29.8 -328.5 375.9 9.8
N -0.950 2.312 1.902 0.019 0.010 -0.052 -383.6 119.3 166.0 7.4
S 1.598 1.623 1.685 -0.020 -0.010 0.019 65.5 -34.6 -137.6 1.8
C 1.791 3.361 1.534 0.016 -0.051 0.003 -150.6 284.4 135.5 8.3
O 2.466 1.098 0.551 0.018 0.030 -0.008 -60.5 -4.0 83.2 0.9
H -0.942 -3.378 -3.490 0.011 -0.042 0.000 17.3 56.1 45.2 1.1
H 0.128 -2.091 -4.125 0.018 -0.027 0.005 -105.2 -6.9 35.8 0.8
H -1.467 -1.673 -3.352 -0.001 -0.037 0.074 -57.0 35.4 -33.6 1.9
H -1.672 -1.846 -1.010 0.031 -0.017 0.063 -126.6 118.5 -14.0 3.4
H -1.087 -3.514 -1.104 0.015 -0.013 -0.050 31.6 122.3 21.5 1.1
H -0.620 -2.502 1.082 0.025 -0.035 -0.019 -23.0 -24.7 88.0 0.7
H 0.891 -2.740 0.212 0.000 -0.020 -0.037 156.5 -71.0 11.1 -0.5
H 1.136 -0.377 0.037 -0.009 0.009 -0.008 -18.2 1.3 8.1 -0.1
H -0.153 1.964 0.141 -0.085 0.022 0.090 51.1 156.9 -455.0 20.9
H -1.795 1.756 2.277 -0.078 0.066 0.012 204.9 48.8 -71.6 6.8
H -1.436 3.110 1.440 -0.064 0.007 -0.057 96.6 -76.0 34.4 4.3
H 1.617 3.747 0.491 0.035 0.048 -0.007 6.3 -62.6 96.8 1.7
H 1.087 3.934 2.325 0.005 0.051 0.102 125.8 -139.5 -187.0 12.8
H 2.791 3.649 1.854 -0.011 0.002 0.056 16.5 -34.3 -16.3 0.6

Sum of the work: 134.9 kJ/mol. Energy above the relaxed shape: 136.6 kJ/mol

# CSCC(=O)NCB(O)O

20
positions, displacements, forces, work
C 1.089 -0.258 -3.035 -0.104 0.051 -0.008 967.6 -426.8 685.4 63.9
S 0.411 -1.785 -2.267 -0.025 -0.027 0.001 -18.5 141.3 -33.4 1.7
C -1.025 -0.957 -1.546 -0.016 0.008 0.003 -156.6 43.2 -89.0 -1.3
C -0.902 0.032 -0.326 -0.130 0.073 0.039 2200.6 -2230.8 -854.2 241.1
O -1.614 0.724 -0.122 -0.005 -0.100 -0.020 -1984.8 2017.7 686.6 102.8
N 0.333 -0.300 0.249 0.001 -0.047 -0.106 -289.3 541.1 420.2 35.1
C 0.701 0.608 1.414 -0.041 0.024 -0.071 120.2 -124.3 150.6 9.3
B -0.174 0.616 2.864 0.081 0.017 0.138 -447.7 49.4 -774.6 71.2
O 0.237 0.506 4.045 -0.068 0.045 0.083 478.5 -45.4 158.0 10.7
O -1.616 0.729 2.640 -0.028 -0.045 0.037 170.3 -2.1 -41.0 3.1
H 1.513 0.508 -2.266 0.083 0.063 0.013 -108.2 -135.3 -116.2 9.5
H 0.577 0.112 -3.677 0.048 0.001 0.103 -675.9 437.0 -701.3 52.1
H 2.064 -0.555 -3.683 -0.048 0.084 -0.178 -190.7 25.2 164.4 9.0
H -1.719 -1.696 -1.183 -0.051 0.071 0.031 -7.5 -73.5 17.2 2.2
H -1.661 -0.444 -2.319 -0.114 -0.051 -0.017 86.0 -26.2 38.1 4.6
H 0.942 -0.999 0.069 -0.019 -0.040 0.063 141.1 -248.7 -123.3 0.3
H 0.843 1.592 0.987 -0.034 -0.019 -0.142 -10.9 39.1 24.4 1.9
H 1.700 0.291 1.797 -0.019 0.061 -0.008 -32.7 17.2 -72.2 -1.1
H -0.463 0.530 4.604 -0.104 -0.008 -0.048 -302.3 10.0 288.3 -8.8
H -1.852 0.840 1.674 -0.025 -0.070 0.006 60.9 -7.9 172.1 0.0

Sum of the work: 607.3 kJ/mol. Energy above the relaxed shape: 523.6 kJ/mol

# CO/C(CN(C)C)=N\CO

24
positions, displacements, forces, work
C -1.537 0.813 1.716 0.000 0.000 0.000 -2.9 -2.1 2.3 0.0
O -1.613 -0.201 0.712 0.000 0.000 0.000 4.0 1.3 -3.2 0.0
C -0.833 -0.092 -0.391 0.000 0.000 0.000 -5.9 -3.8 0.5 0.0
C 0.316 0.878 -0.397 0.000 0.000 0.000 -0.6 -8.5 -7.2 0.0
N 1.328 0.534 0.593 0.000 0.000 0.000 34.4 -14.8 19.9 0.0
C 2.340 1.575 0.637 0.000 0.000 0.000 1.5 4.0 2.6 0.0
C 1.944 -0.748 0.287 0.000 0.000 0.000 225.1 -58.2 247.1 0.0
N -1.045 -0.829 -1.400 0.000 0.000 0.000 1.7 1.5 2.1 0.0
C -2.156 -1.750 -1.345 0.000 0.000 0.000 -0.7 -3.3 -1.7 0.0
O -2.394 -2.279 -2.627 0.000 0.000 0.000 2.0 1.2 1.1 0.0
H -0.511 0.955 2.043 0.000 0.000 0.000 1.5 0.4 0.9 0.0
H -2.145 0.451 2.538 0.000 0.000 0.000 -0.5 0.7 -0.6 0.0
H -1.958 1.747 1.345 0.000 0.000 0.000 0.4 0.9 -0.8 0.0
H -0.045 1.884 -0.177 0.000 0.000 0.000 1.8 -0.4 2.0 0.0
H 0.715 0.878 -1.419 0.000 0.000 0.000 -0.6 0.9 0.1 0.0
H 2.863 1.690 -0.324 0.000 0.000 0.000 0.1 -0.2 -0.4 0.0
H 3.077 1.333 1.401 0.000 0.000 0.000 -2.4 -1.6 -2.0 0.0
H 1.878 2.528 0.892 0.000 0.000 0.000 -1.8 0.9 -0.7 0.0
H 2.444 -0.743 -0.694 0.000 0.000 0.000 22.5 -3.6 23.9 0.0
H 2.902 -1.050 1.283 0.222 -0.070 0.230 -293.0 89.4 -306.9 70.9
H 1.191 -1.534 0.280 0.000 0.000 0.000 15.5 -6.5 20.9 0.0
H -1.924 -2.550 -0.632 0.000 0.000 0.000 0.1 1.5 -0.5 0.0
H -3.075 -1.262 -1.022 0.000 0.000 0.000 -0.4 0.8 0.7 0.0
H -1.542 -2.299 -3.069 0.000 0.000 0.000 -1.5 -0.5 0.3 0.0

Sum of the work: 70.9 kJ/mol. Energy above the relaxed shape: 95.8 kJ/mol